Computed electron affinities of radicals (gas phase, 298.15 K, machine-learned potential, ±0.6 kcal/mol)

| radical | anion | electron affinity (kcal/mol) |
| --- | --- | --- |
| CS[CH]C(=O)C=C(O)CCl | CS[CH-]C(=O)C=C(O)CCl | 54.5 |
| CSCC(=O)C=C([O])CCl | CSCC(=O)C=C([O-])CCl | 74.7 |
| NC[CH]C(=O)Nc1cccc(S)c1 | NC[CH-]C(=O)Nc1cccc(S)c1 | 46.7 |
| NCCC(=O)[N]c1cccc(S)c1 | NCCC(=O)[N-]c1cccc(S)c1 | 69.6 |
| NCCC(=O)Nc1cccc([S])c1 | NCCC(=O)Nc1cccc([S-])c1 | 56.4 |